## Conformers (calculated, gas phase, atoms numbered as in the SMILES, hydrogens last, machine-learned potential, ±0.4 kJ/mol)

### FC(F)(F)O[C@@H]1CCCO[C@H]2CC[C@@H](Cl)[C@H]21

| conformer | shape | relative energy (kJ/mol) |
| --- | --- | --- |
| 1 | F1-C2-O5-C6 56°; C2-O5-C6-C7 -97° | 0.0 |
| 2 | F1-C2-O5-C6 74°; C2-O5-C6-C7 -75° | 11.9 |
| 3 | F1-C2-O5-C6 -178°; C2-O5-C6-C7 -129° | 13.9 |
| 4 | F1-C2-O5-C6 -41°; C2-O5-C6-C7 -66° | 18.1 |
| 5 | F1-C2-O5-C6 160°; C2-O5-C6-C7 48° | 24.7 |

### CN(C)[P@@H]C[Si](C)(C)C

| conformer | shape | relative energy (kJ/mol) |
| --- | --- | --- |
| 1 | C1-N2-P4-C5 -62°; N2-P4-C5-Si6 -61°; P4-C5-Si6-C7 84° | 0.0 |
| 2 | C1-N2-P4-C5 93°; N2-P4-C5-Si6 172°; P4-C5-Si6-C7 66° | 1.2 |
| 3 | C1-N2-P4-C5 80°; N2-P4-C5-Si6 166°; P4-C5-Si6-C7 -54° | 16.4 |
| 4 | C1-N2-P4-C5 -148°; N2-P4-C5-Si6 68°; P4-C5-Si6-C7 63° | 20.0 |

### COCc1ccc(P(C)C)[nH]1

| conformer | shape | relative energy (kJ/mol) |
| --- | --- | --- |
| 1 | C1-O2-C3-C4 -67°; O2-C3-C4-C5 131°; C6-C7-P8-C9 -46° | 0.0 |
| 2 | C1-O2-C3-C4 -68°; O2-C3-C4-C5 134°; C6-C7-P8-C9 133° | 1.1 |
| 3 | C1-O2-C3-C4 177°; O2-C3-C4-C5 143°; C6-C7-P8-C9 42° | 3.7 |
| 4 | C1-O2-C3-C4 180°; O2-C3-C4-C5 177°; C6-C7-P8-C9 -55° | 5.1 |

### CP(C)[C@@H]1CC[C@@H](F)c2n[nH]cc21

| conformer | shape | relative energy (kJ/mol) |
| --- | --- | --- |
| 1 | C1-P2-C4-C5 -73° | 0.0 |
| 2 | C1-P2-C4-C5 92° | 4.1 |
| 3 | C1-P2-C4-C5 -57° | 6.3 |
| 4 | C1-P2-C4-C5 -159° | 10.9 |
| 5 | C1-P2-C4-C5 82° | 13.7 |

### CP(C)[C@@H]1CC[C@H](F)c2n[nH]cc21

| conformer | shape | relative energy (kJ/mol) |
| --- | --- | --- |
| 1 | C1-P2-C4-C5 -47° | 0.0 |
| 2 | C1-P2-C4-C5 -61° | 4.8 |
| 3 | C1-P2-C4-C5 80° | 5.0 |
| 4 | C1-P2-C4-C5 -174° | 8.5 |
| 5 | C1-P2-C4-C5 97° | 10.2 |

### COCC[C@@H](O)Br

| conformer | shape | relative energy (kJ/mol) |
| --- | --- | --- |
| 1 | C1-O2-C3-C4 -174°; O2-C3-C4-C5 57°; C3-C4-C5-O6 -63°; C4-C5-O6-H16 38°; hydrogen bond O6-H···O2 1.87 Å | 0.0 |
| 2 | C1-O2-C3-C4 81°; O2-C3-C4-C5 58°; C3-C4-C5-O6 -59°; C4-C5-O6-H16 40°; hydrogen bond O6-H···O2 1.90 Å | 7.4 |
| 3 | C1-O2-C3-C4 179°; O2-C3-C4-C5 -58°; C3-C4-C5-O6 175°; C4-C5-O6-H16 -176° | 10.8 |
| 4 | C1-O2-C3-C4 -179°; O2-C3-C4-C5 61°; C3-C4-C5-O6 64°; C4-C5-O6-H16 -174° | 11.7 |
| 5 | C1-O2-C3-C4 175°; O2-C3-C4-C5 -76°; C3-C4-C5-O6 45°; C4-C5-O6-H16 16°; hydrogen bond O6-H···O2 2.00 Å | 13.7 |